Calculated positions (Å) and forces (eV/Å, ±0.009), distorted molecules. Atoms in the order of the SMILES, hydrogens last

N#C[C@](N)(CO)CC(F)F

Energy above the relaxed shape: 2.697 eV

{"atoms": ["N", "C", "C", "N", "C", "O", "C", "C", "F", "F", "H", "H", "H", "H", "H", "H", "H", "H"],
 "positions": [[-1.881, 1.263, 1.765], [-1.007, 0.766, 1.19], [0.04, 0.532, 0.334], [0.364, -1.244, 0.918], [1.391, 0.923, 0.778], [2.49, 0.374, 0.103], [-0.16, 0.148, -1.038], [-1.512, -0.378, -1.445], [-1.633, -0.297, -2.792], [-1.632, -1.701, -1.118], [-0.344, -1.879, 0.573], [0.357, -1.289, 1.929], [1.277, 1.954, 0.448], [1.54, 0.923, 1.863], [2.471, -0.572, 0.285], [0.609, -0.435, -1.54], [-0.095, 1.176, -1.394], [-2.353, 0.145, -0.993]],
 "forces": [[-0.547, -0.188, 0.614], [-1.576, 1.938, 0.406], [2.343, -8.572, 2.787], [0.426, 0.991, -0.438], [0.768, 2.484, -0.555], [-0.603, -0.009, 0.011], [-0.72, 1.923, -2.279], [-0.167, -0.046, 0.154], [0.084, -0.028, 0.096], [0.033, 0.16, -0.085], [-0.383, 0.194, -0.03], [-0.295, 0.262, 0.236], [1.292, 0.902, 0.302], [-0.464, -0.161, -0.198], [-0.194, -0.069, -0.006], [0.214, 0.064, 0.604], [-0.201, 0.145, -1.632], [-0.01, 0.014, 0.012]]}

O=C(Cc1ccc(Cl)cc1)C[C@H](O)CF

Energy above the relaxed shape: 1.954 eV

{"atoms": ["O", "C", "C", "C", "C", "C", "C", "Cl", "C", "C", "C", "C", "O", "C", "F", "H", "H", "H", "H", "H", "H", "H", "H", "H", "H", "H", "H"],
 "positions": [[-0.627, -2.223, -0.939], [-0.035, -1.591, -0.147], [-0.57, -1.318, 1.271], [-1.131, 0.014, 1.289], [-0.538, 1.051, 2.063], [-1.145, 2.386, 2.063], [-2.279, 2.66, 1.371], [-2.911, 4.128, 1.363], [-2.97, 1.662, 0.672], [-2.359, 0.353, 0.549], [1.306, -0.972, -0.371], [1.606, -0.931, -1.906], [1.694, -2.285, -2.38], [3.042, -0.32, -2.182], [2.96, 1.02, -1.717], [-1.335, -2.156, 1.402], [0.221, -1.416, 2.041], [0.317, 0.842, 2.596], [-0.67, 3.139, 2.6], [-3.731, 1.913, 0.009], [-2.767, -0.385, 0.025], [1.383, 0.01, -0.026], [2.097, -1.521, 0.05], [0.8, -0.345, -2.461], [0.885, -2.679, -2.258], [3.855, -0.816, -1.731], [3.188, -0.261, -3.152]],
 "forces": [[-1.722, -1.603, -2.179], [1.979, 1.705, 3.52], [-0.316, -2.99, -0.35], [-2.391, 3.666, 0.351], [-3.692, 1.28, -2.353], [1.729, -3.557, 0.045], [0.154, -3.724, -0.463], [-1.623, 4.263, 0.084], [3.323, -3.066, -0.202], [2.611, 4.116, 3.863], [-0.213, -0.077, -3.585], [0.864, -0.502, 0.197], [3.053, 2.121, -0.613], [-3.726, 1.018, 3.801], [0.403, -0.694, -0.02], [0.763, 1.246, 0.227], [-0.323, -0.056, -0.573], [1.748, -0.178, 1.2], [0.716, 1.207, 0.852], [-1.524, 0.361, -0.63], [-1.917, -2.761, -2.299], [-0.234, 1.591, 0.932], [0.818, -1.037, 0.868], [1.143, -0.618, 0.64], [-2.94, -1.258, 0.453], [0.626, -0.63, 0.962], [0.693, 0.176, -4.727]]}